# Vibrations of CC(=O)[C@@H]1[C@@H](C(N)=O)C[C@@H](O)C[C@@H]1C(C)(C)C, C13H23NO3, computed (gas phase, harmonic)

Frequencies (harmonic, cm-1): 36, 40, 54, 78, 80, 115, 142, 168, 191, 223, 231, 244, 265, 272, 284, 295, 317, 326, 333, 348, 378, 393, 398, 437, 444, 512, 519, 531, 573, 620, 631, 646, 659, 714, 749, 767, 805, 827, 871, 920, 922, 948, 950, 955, 962, 966, 1001, 1018, 1032, 1052, 1059, 1088, 1103, 1114, 1132, 1142, 1192, 1222, 1238, 1261, 1263, 1278, 1285, 1301, 1325, 1337, 1357, 1371, 1379, 1389, 1394, 1397, 1405, 1406, 1413, 1435, 1442, 1463, 1470, 1487, 1489, 1492, 1494, 1498, 1504, 1517, 1520, 1531, 1634, 1741, 1745, 3001, 3015, 3023, 3031, 3033, 3035, 3052, 3056, 3067, 3074, 3094, 3095, 3100, 3106, 3109, 3116, 3119, 3123, 3137, 3164, 3601, 3627, 3738
Zero-point energy: 221.7 kcal/mol
Entropy at 298.15 K (vibrations below 60 cm^-1 counted as 60): 567.5 J/(mol K)
Rotational constants (GHz): 0.562, 0.421, 0.359